## Bond lengths and angles of C#CC[Si](C)(C)c1cnc([N+](=O)[O-])c(S(N)(=O)=O)c1 (computed, gas phase, atoms numbered as in the SMILES, hydrogens last)

bond,length (Å)
C1#C2,1.207
C2-C3,1.456
C3-Si4,1.888
Si4-C5,1.859
Si4-C6,1.862
Si4-C7,1.880
C7:C8,1.395
C8:N9,1.339
N9:C10,1.311
C10-N11,1.480
N11=O12,1.226
N11-O13,1.210
C10:C14,1.392
C14-S15,1.773
S15-N16,1.628
S15=O17,1.424
S15=O18,1.427
C14:C19,1.387
C19:C7,1.400

angle,value (degrees)
C1-C2-C3,175.4
C2-C3-Si4,110.3
C3-Si4-C5,109.2
C3-Si4-C6,109.7
C3-Si4-C7,107.1
C5-Si4-C6,112.2
C5-Si4-C7,109.0
C6-Si4-C7,109.5
Si4-C7-C8,122.6
Si4-C7-C19,121.1
C8-C7-C19,116.3
C7-C8-N9,124.5
C8-N9-C10,116.8
N9-C10-N11,113.7